Calculated tautomeric equilibria (isolated molecules, 298.15 K, from a machine-learned potential, ±1.5 kJ/mol)

tautomer A,tautomer B,ΔH (A to B) (kJ/mol),ΔG (A to B) (kJ/mol),B at equilibrium (%)
O=C(O)CC(S)=NO,O=C(O)C=C(S)NO,38,41,<1
O=C(O)CC(S)=NO,O=NC(S)C=C(O)O,169,170,<1
O=C(O)CC(S)=NO,O=C(O)CC(=S)NO,-10,-7,95
O=C(O)CC(S)=NO,ONC(=S)C=C(O)O,39,42,<1
O=C(O)CCC=NO,O=NCCCC(=O)O,66,64,<1
O=C(O)CCC=NO,ON=CCC=C(O)O,94,97,<1
O=C(O)CCC=NO,O=NCCC=C(O)O,163,164,<1